Conformers (computed, isolated molecules, atoms numbered as in the SMILES, hydrogens last, ±0.004 eV):

COc1ccc(C(C)=C=O)cc1:

conformer,shape,energy above the lowest (eV)
1,C1-O2-C3-C4 0°; C5-C6-C7-C8 0°,0.000
2,C1-O2-C3-C4 179°; C5-C6-C7-C8 0°,0.009

COC(=O)[C@@H]1C=C(CCO)C1:

conformer,shape,energy above the lowest (eV)
1,C1-O2-C3-O4 0°; O2-C3-C5-C6 -135°; C6-C7-C8-C9 -102°; C7-C8-C9-O10 59°; C8-C9-O10-H21 -66°; hydrogen bond O10-H···O4 2.20 Å,0.000
2,C1-O2-C3-O4 -1°; O2-C3-C5-C6 -87°; C6-C7-C8-C9 107°; C7-C8-C9-O10 -63°; C8-C9-O10-H21 47°,0.075
3,C1-O2-C3-O4 0°; O2-C3-C5-C6 119°; C6-C7-C8-C9 106°; C7-C8-C9-O10 -63°; C8-C9-O10-H21 47°,0.131